## Computed tautomeric equilibria (isolated molecules, 298.15 K, from a machine-learned potential, ±3 kJ/mol)

tautomer A,tautomer B,ΔH (A to B) (kJ/mol),ΔG (A to B) (kJ/mol),B at equilibrium (%)
C1CC(Nc2nnn[nH]2)C2NCOC2C1,C1CC(Nc2nn[nH]n2)C2NCOC2C1,12,10,2
C1CC(Nc2nnn[nH]2)C2NCOC2C1,C1CC(N=c2[nH]nn[nH]2)C2NCOC2C1,61,62,<1
C1CC(Nc2nnn[nH]2)C2NCOC2C1,C1CC(N=c2nn[nH][nH]2)C2NCOC2C1,127,129,<1
O=CCCOc1ncnc(S(=O)(=O)c2cccc3ncsc23)n1,O=S(=O)(c1ncnc(OCC=CO)n1)c1cccc2ncsc12,28,29,<1
COc1ncc(C(N)=O)cn1,COc1ncc(C(=N)O)cn1,48,49,<1